Computed reaction thermochemistry (gas phase, 298.15 K, ±2 kJ/mol)

reaction: heat of reaction (kJ/mol)
C#CC=CC=CC=C + hydrogen bromide, Br = C#CC=CC(Br)CC=C: -31
C#CC=CC=CC=C + hydrogen chloride, Cl = C#CC=CC(Cl)CC=C: -19
C#CC=CC=CC=C + 1,3-butadiene, C=CC=C = C#CC=CC1CC=CCC1C=C: -127
C#CC=CC=CC=C + bromine, BrBr = C#CC(Br)C(Br)C=CC=C: -73
C#CC=CC=CC=C + hydrogen, [H][H] = C=CC=CC=CC=C: -177
C#CC=CC=CC=C + methane, C = vinylacetylene, C#CC=C + C=CC=CC: 44
C#CC=CC=CC=C + water, O = C#CC=CC(O)CC=C: -4
C#CC=CC=CC=C + bromine, BrBr = C#CC=CC=CC(Br)CBr: -101
C#CC=CC=CC=O + 1,3-butadiene, C=CC=C = C#CC=CC1CC=CCC1C=O: -131
C#CC=CC=CC=O + hydrogen chloride, Cl = C#CC(Cl)CC=CC=O: -17
C#CC=CC=CC=O + water, O = C#CC(O)CC=CC=O: -3
C#CC=CC=CC=O + hydrogen bromide, Br = C#CC(Br)CC=CC=O: -28
C#CC=CC=CC=O + hydrogen, [H][H] = C#CCCC=CC=O: -93
C#CC=CC=CC=O + water, O = C#CC=CC=CC(O)O: -12
C#CC=CC=CC=O + bromine, BrBr = C#CC(Br)C(Br)C=CC=O: -70
C#CC=CC=CC=O + bromine, BrBr = C#CC=CC(Br)C(Br)C=O: -75
C#CC=CC=CCC + ethylene, C=C = C#CC1C=CC(CC)CC1: -146
C#CC=CC=CCC + hydrogen, [H][H] = C=CC=CC=CCC: -177
C#CC=CC=CCC + water, O = C#CCC(O)C=CCC: -15
C#CC=CC=CCC + bromine, BrBr = C#CC=CC(Br)C(Br)CC: -101
C#CC=CC=CCC + hydrogen bromide, Br = C#CCC(Br)C=CCC: -42
C#CC=CC=CCC + methane, C = C#CC=CC=C + propane, CCC: 23
C#CC=CC=CCC + chlorine, ClCl = C#CC=CC=CCCCl + hydrogen chloride, Cl: -119
C#CC=CC=CCC + hydrogen chloride, Cl = C#CC(Cl)CC=CCC: -19
C#CCC=CC=C + hydrogen bromide, Br = C#CCCC(Br)C=C: -59
C#CCC=CC=C + water, O = C#CCC(O)CC=C: -35
C#CCC=CC=C + methane, C = C#CCC=CC + ethylene, C=C: 36
C#CCC=CC=C + 1,3-butadiene, C=CC=C = C#CCC1CC=CCC1C=C: -153
C#CCC=CC=C + methane, C = allylacetylene, C#CCC=C + propene, C=CC: 35
C#CCC=CC=C + chlorine, ClCl = C#CC(Cl)C=CC=C + hydrogen chloride, Cl: -108
C#CCC=CC=C + hydrogen, [H][H] = C#CCC=CCC: -110
C#CCC=CC=C + hydrogen, [H][H] = C#CCCCC=C: -105
C#CCC=CC=CN + hydrogen, [H][H] = C#CCC=CCCN: -83
C#CCC=CC=CN + bromine, BrBr = C#CCC(Br)C(Br)C=CN: -106
C#CCC=CC=CN + bromine, BrBr = C#CCC=CC(Br)C(N)Br: -101
C#CCC=CC=CN + hydrogen chloride, Cl = C#CCC(Cl)CC=CN: -54
C#CCC=CC=CN + 1,3-butadiene, C=CC=C = C#CCC1CC=CCC1C=CN: -157
C#CCC=CC=CN + water, O = C#CCC=CCC(N)O: -32
C#CCC=CC=CN + hydrogen chloride, Cl = C#CCCC(Cl)C=CN: -51
C#CCC=CC=CN + water, O = C#CCC=CC(O)CN: -14
C=C(C)C=CC=CC=O + methylamine, CN = C=C(C)C=CC=CC=NC + water, O: -8
C=C(C)C=CC=CC=O + hydroxylamine, NO = C=C(C)C=CC=CC=NO + water, O: -55
C=C(C)C=CC=CC=O + water, O = C=C(C)C=CC=CC(O)O: -10
C=C(C)C=CC=CC=O + ethylene, C=C = CC1=CC(C=CC=O)CCC1: -146
C=C(C)C=CC=CC=O + chlorine, ClCl = C=C(C=CC=CC=O)CCl + hydrogen chloride, Cl: -102
C=C(C)C=CC=CC=O + hydrogen bromide, Br = C=C(C)C(Br)CC=CC=O: -32
C=C(C)C=CC=CC=O + hydrogen chloride, Cl = C=C(C)CC(Cl)C=CC=O: -16
C=C(C)C=CC=CC=O + 1,3-butadiene, C=CC=C = CC1(C=CC=CC=O)CC=CCC1: -142